## Bond dissociation enthalpy by substituent, calculated (gas phase, 298.15 K, from a machine-learned potential, ±0.5 kcal/mol)

| substituent | molecule | product | bond dissociation enthalpy (kcal/mol) |
| --- | --- | --- | --- |
| acetoxy | CC(=O)OCC(O)CF | CC(=O)OC[CH]O + [CH2]F | 84.8 |
| bromo | OC(CF)CBr | O[CH]CBr + [CH2]F | 84.8 |
| methylthio | CSCC(O)CF | CSC[CH]O + [CH2]F | 86.8 |
| dimethylamino | CN(C)CC(O)CF | CN(C)C[CH]O + [CH2]F | 86.8 |
| nitro | O=[N+]([O-])CC(O)CF | O=[N+]([O-])C[CH]O + [CH2]F | 86.8 |
| chloro | OC(CF)CCl | O[CH]CCl + [CH2]F | 87.1 |
| amino | NCC(O)CF | NC[CH]O + [CH2]F | 87.3 |
| aminomethyl | NCCC(O)CF | NCC[CH]O + [CH2]F | 87.3 |
| acetamido | CC(=O)NCC(O)CF | CC(=O)NC[CH]O + [CH2]F | 87.3 |
| acetyl | CC(=O)CC(O)CF | CC(=O)C[CH]O + [CH2]F | 87.6 |
| fluoro | OC(CF)CF | O[CH]CF + [CH2]F | 87.9 |
| carbamoyl | NC(=O)CC(O)CF | NC(=O)C[CH]O + [CH2]F | 88.0 |
| formyl | O=CCC(O)CF | O=CC[CH]O + [CH2]F | 88.4 |
| tert-butyl | CC(C)(C)CC(O)CF | CC(C)(C)C[CH]O + [CH2]F | 88.4 |
| hydroxy | OCC(O)CF | O[CH]CO + [CH2]F | 88.7 |
| cyclopropyl | OC(CF)CC1CC1 | O[CH]CC1CC1 + [CH2]F | 89.0 |
| phenyl | OC(CF)Cc1ccccc1 | O[CH]Cc1ccccc1 + [CH2]F | 89.1 |
| ethynyl | C#CCC(O)CF | C#CC[CH]O + [CH2]F | 89.4 |
| isopropyl | CC(C)CC(O)CF | CC(C)C[CH]O + [CH2]F | 89.6 |
| H | CC(O)CF | C[CH]O + [CH2]F | 89.6 |

| substituent | molecule | product | bond dissociation enthalpy (kcal/mol) |
| --- | --- | --- | --- |
| tert-butyl | COC(O)(CC(C)(C)C)OC | C[O] + CO[C](O)CC(C)(C)C | 90.8 |
| methylsulfonyl | COC(O)(CS(C)(=O)=O)OC | C[O] + CO[C](O)CS(C)(=O)=O | 91.2 |
| methoxycarbonyl | COC(=O)CC(O)(OC)OC | CO[C](O)CC(=O)OC + C[O] | 91.3 |
| methoxy | COCC(O)(OC)OC | COC[C](O)OC + C[O] | 91.4 |
| H | COC(C)(O)OC | C[O] + CO[C](C)O | 93.1 |
| fluoromethyl | COC(O)(CCF)OC | C[O] + CO[C](O)CCF | 93.1 |
| 4-cyanophenyl | COC(O)(Cc1ccc(C#N)cc1)OC | C[O] + CO[C](O)Cc1ccc(C#N)cc1 | 93.2 |
| vinyl | C=CCC(O)(OC)OC | C=CC[C](O)OC + C[O] | 93.8 |
| 2-thienyl | COC(O)(Cc1cccs1)OC | C[O] + CO[C](O)Cc1cccs1 | 93.9 |